## Calculated heats of reaction (isolated molecules, 298.15 K, from a machine-learned potential, ±0.03 eV)

{"reaction": "N#CNC(C(=O)O)c1ccco1 + methane (C) → CC(NC#N)c1ccco1 + formic acid (O=CO)", "type": "exchange of groups with methane", "delta_h_ev": 0.204, "delta_g_ev": 0.127}
{"reaction": "N#CNC(CN)C(=O)O + methylamine (CN) → CNC(=O)C(CN)NC#N + water (O)", "type": "condensation of the acid with methylamine", "delta_h_ev": -0.401, "delta_g_ev": -0.387}
{"reaction": "N#Cc1ccc(C(NBr)C(=O)O)cc1 + methylamine (CN) → CNC(=O)C(NBr)c1ccc(C#N)cc1 + water (O)", "type": "condensation of the acid with methylamine", "delta_h_ev": -0.433, "delta_g_ev": -0.393}
{"reaction": "N#Cc1ccc(NC(Br)C(=O)O)cc1 + methane (C) → CC(Br)Nc1ccc(C#N)cc1 + formic acid (O=CO)", "type": "exchange of groups with methane", "delta_h_ev": 0.191, "delta_g_ev": 0.100}
{"reaction": "N#Cc1ccc(NC(CCl)C(=O)O)cc1 + nitric acid (O[N+](=O)[O-]) → N#Cc1ccc(NC(CCl)C(=O)O)c([N+](=O)[O-])c1 + water (O)", "type": "nitration of the aromatic ring with nitric acid", "delta_h_ev": -1.223, "delta_g_ev": -1.143}
{"reaction": "NC(=O)C(N)C(=O)O + methane (C) → alanine (CC(N)C(=O)O) + formamide (NC=O)", "type": "exchange of groups with methane", "delta_h_ev": 0.520, "delta_g_ev": 0.360}
{"reaction": "NC(=O)C(NC1CC1)C(=O)O + hydrogen ([H][H]) → CCCNC(C(N)=O)C(=O)O", "type": "opening of the three-membered ring with hydrogen", "delta_h_ev": -1.554, "delta_g_ev": -1.219}
{"reaction": "NC(=O)C(NOc1ccccc1)C(=O)O + methane (C) → CC(NOc1ccccc1)C(N)=O + formic acid (O=CO)", "type": "exchange of groups with methane", "delta_h_ev": 0.393, "delta_g_ev": 0.264}
{"reaction": "NC(=O)NC(Oc1ccccc1)C(=O)O + methylamine (CN) → CNC(=O)C(NC(N)=O)Oc1ccccc1 + water (O)", "type": "condensation of the acid with methylamine", "delta_h_ev": -0.442, "delta_g_ev": -0.373}
{"reaction": "NC(Br)C(=O)O + methane (C) → acetic acid (CC(=O)O) + NCBr", "type": "exchange of groups with methane", "delta_h_ev": 0.033, "delta_g_ev": -0.085}
{"reaction": "NC(C(=O)O)C(F)F → NCC(F)F + carbon dioxide (O=C=O)", "type": "loss of carbon dioxide", "delta_h_ev": -0.306, "delta_g_ev": -0.784}
{"reaction": "NC(C(=O)O)C1CO1 + methanol (CO) → COC(=O)C(N)C1CO1 + water (O)", "type": "esterification with methanol", "delta_h_ev": -0.211, "delta_g_ev": -0.187}